## Heats of reaction, computed (gas phase, 298.15 K, ±0.5 kcal/mol)

reaction                                                   type                                                 reaction enthalpy (kcal/mol)  ΔG (kcal/mol)
propyne, C#CC + CC(C)CCO -> C#CC(C)(C)CCO + methane, C     reverse of the exchange of groups with methane       -4.4                          -2.3
C=CC(C)(C)CCO -> C#CC(C)(C)CCO + hydrogen, [H][H]          reverse of the hydrogenation of the C#C bond to C=C  39.0                          30.6
C#CC(C)(C)CC + methanol, CO -> C#CC(C)(C)CCO + methane, C  reverse of the exchange of groups with methane       -5.7                          -3.4
C#CC(C)(C)CC=O + hydrogen, [H][H] -> C#CC(C)(C)CCO         reverse of the loss of hydrogen from the alcohol     -17.6                         -8.1